# Calculated enthalpies of homolysis (gas phase, 298.15 K, some bonds left out, machine-learned potential, ±0.02 eV)

## CC(=O)OC1CN(Br)CCO1

| bond | radicals formed | enthalpy of homolysis (eV) |
| --- | --- | --- |
| C-C | [CH3] + O=[C]OC1CN(Br)CCO1 | 4.075 |
| C-O | C[C]=O + [O]C1CN(Br)CCO1 | 4.168 |
| C-O | CC([O])=O + BrN1C[CH]OCC1 | 3.920 |
| Br-N | CC(=O)OC1C[N]CCO1 + [Br] | 2.075 |
| C-H | [CH2]C(=O)OC1CN(Br)CCO1 + [H] | 4.279 |
| C-H | CC(=O)O[C]1CN(Br)CCO1 + [H] | 4.307 |
| C-H | CC(=O)OC1CN(Br)C[CH]O1 + [H] | 4.267 |

## C=Cc1[nH]ccc1C(CO)C(N)=O

| bond | radicals formed | enthalpy of homolysis (eV) |
| --- | --- | --- |
| C-C | [CH]=C + NC(=O)C(CO)c1[c][nH]cc1 | 5.447 |
| C-C | C=Cc1[c]cc[nH]1 + NC(=O)[CH]CO | 4.624 |
| C-C | C=Cc1[nH]ccc1[CH]C(N)=O + [CH2]O | 3.243 |
| C-O | [CH2]C(C(N)=O)c1cc[nH]c1C=C + [OH] | 4.250 |
| C-C | C=Cc1[nH]ccc1[CH]CO + N[C]=O | 3.383 |
| C-N | C=Cc1[nH]ccc1C([C]=O)CO + [NH2] | 4.423 |
| C-H | [CH]=Cc1[nH]ccc1C(CO)C(N)=O + [H] | 4.801 |
| C-H | C=[C]c1[nH]ccc1C(CO)C(N)=O + [H] | 4.476 |
| N-H | C=CC1=C(C(CO)C(N)=O)C=C[N]1 + [H] | 3.868 |
| C-H | C=Cc1[nH][c]cc1C(CO)C(N)=O + [H] | 5.196 |
| C-H | C=Cc1[nH]c[c]c1C(CO)C(N)=O + [H] | 5.196 |
| C-H | C=Cc1[nH]ccc1[C](CO)C(N)=O + [H] | 3.817 |
| C-H | C=Cc1[nH]ccc1C([CH]O)C(N)=O + [H] | 4.174 |
| O-H | C=Cc1[nH]ccc1C(C[O])C(N)=O + [H] | 4.693 |
| N-H | C=Cc1[nH]ccc1C(CO)C([NH])=O + [H] | 4.937 |